Distorted molecules: computed positions (bohr) and forces (hartree/bohr, ±0.00018); atoms in the order of the SMILES, hydrogens last

COC[C@@H](CC=O)C(F)F

Energy above the relaxed shape: 0.1777 hartree

atom	x (bohr)	y (bohr)	z (bohr)	Fx (hartree/bohr)	Fy (hartree/bohr)	Fz (hartree/bohr)
C1	0.821	1.746	-5.171	-0.0717	-0.0024	-0.0261
O2	0.571	-0.246	-3.333	0.0057	0.0341	-0.0288
C3	-0.075	0.905	-1.043	0.0272	0.0353	0.0278
C4	0.235	-1.119	0.935	-0.0407	-0.0298	-0.0176
C5	-0.350	-0.185	3.658	-0.0270	0.0054	-0.0919
C6	1.361	1.464	4.755	0.2228	-0.0102	-0.1710
O7	3.949	1.841	3.567	-0.1519	-0.0129	0.0746
C8	-1.643	-3.538	-0.020	0.0372	0.1031	0.0003
F9	-4.197	-2.351	0.172	0.0479	-0.0489	-0.0052
F10	-1.157	-5.447	1.469	-0.0249	-0.0225	0.0194
H11	1.109	1.010	-7.024	0.0228	-0.0175	-0.0072
H12	2.149	3.135	-4.628	0.0142	0.0127	0.0062
H13	-1.149	2.761	-5.841	0.0370	-0.0176	0.0373
H14	1.517	2.564	-0.434	-0.0484	-0.0376	-0.0207
H15	-2.051	1.584	-1.189	0.0120	0.0063	0.0055
H16	2.130	-1.722	0.529	0.0112	-0.0107	0.0155
H17	-0.627	-1.644	4.888	-0.0162	-0.0429	0.0347
H18	-2.051	0.981	3.493	-0.0120	-0.0087	0.0046
H19	1.030	2.044	6.413	-0.0149	0.0590	0.1283
H20	-0.971	-4.023	-1.973	-0.0302	0.0059	0.0142

Bond to hydrogen, length, relaxed length, force on H away from its neighbour:
C1–H11 2.015 2.051 0.0163
C1–H12 1.997 2.066 0.0200
C1–H13 2.315 2.065 -0.0500
C3–H14 2.379 2.066 -0.0639
C3–H15 2.095 2.074 -0.0097
C4–H16 2.030 2.063 0.0105
C5–H17 1.928 2.067 0.0569
C5–H18 2.069 2.066 0.0046
C6–H19 1.787 2.086 0.1409
C8–H20 2.122 2.051 -0.0240

N#CCc1cccnc1OC(F)(F)F

Energy above the relaxed shape: 0.0539 hartree

atom	x (bohr)	y (bohr)	z (bohr)	Fx (hartree/bohr)	Fy (hartree/bohr)	Fz (hartree/bohr)
N1	6.306	-2.928	-3.689	-0.0159	-0.0016	0.0156
C2	4.559	-2.987	-2.346	0.0104	0.0046	-0.0229
C3	2.263	-2.904	-0.804	0.0210	0.0347	0.0104
C4	1.089	-0.204	-0.663	0.0470	-0.0154	-0.0308
C5	2.158	1.889	-2.093	-0.1110	-0.0189	0.0769
C6	0.771	4.086	-1.980	0.0412	0.0224	-0.0205
C7	-1.359	4.152	-0.472	-0.0181	0.0691	-0.0091
N8	-2.328	2.330	0.817	0.0077	-0.0552	0.0283
C9	-0.990	0.104	0.818	-0.0296	0.0580	-0.0259
O10	-1.959	-1.966	1.904	0.0264	-0.0311	0.0111
C11	-3.948	-2.019	3.446	-0.0204	0.1705	-0.0402
F12	-5.992	-1.320	2.125	-0.0132	0.0050	-0.0089
F13	-4.355	-4.068	4.268	-0.0062	-0.1356	0.0626
F14	-3.820	-0.205	5.341	0.0112	-0.0271	-0.0129
H15	0.984	-4.327	-1.401	-0.0143	-0.0099	-0.0056
H16	2.933	-3.352	1.068	-0.0041	-0.0068	0.0101
H17	3.663	1.674	-3.144	0.0773	-0.0126	-0.0517
H18	1.557	5.813	-2.996	-0.0197	-0.0240	0.0164
H19	-2.383	6.029	-0.326	0.0103	-0.0260	-0.0032

Bond to hydrogen, length, relaxed length, force on H away from its neighbour:
C3–H15 2.004 2.060 0.0178
C3–H16 2.038 2.061 0.0094
C5–H17 1.848 2.044 0.0938
C6–H18 2.152 2.038 -0.0342
C7–H19 2.143 2.042 -0.0279

FC(F)(F)c1ccc([C@H]2[C@@H]3C=CC=C[C@@H]32)cc1

Energy above the relaxed shape: 0.0839 hartree

atom	x (bohr)	y (bohr)	z (bohr)	Fx (hartree/bohr)	Fy (hartree/bohr)	Fz (hartree/bohr)
F1	1.208	10.059	-0.210	-0.0050	0.0062	0.0099
C2	-1.006	8.905	0.232	-0.0063	-0.0148	-0.0112
F3	-1.902	9.549	2.538	0.0129	0.0030	-0.0126
F4	-2.646	9.781	-1.468	-0.0025	0.0072	-0.0013
C5	-0.713	6.093	-0.029	-0.0173	-0.0101	-0.0288
C6	-1.126	4.731	-2.400	-0.0197	0.1949	0.0015
C7	-0.742	2.395	-2.638	0.0053	-0.1485	-0.0265
C8	-0.202	0.899	-0.563	0.0100	-0.0156	0.0946
C9	0.145	-1.946	-0.680	-0.0209	0.0340	-0.0447
C10	2.107	-3.110	0.877	-0.0014	-0.0989	-0.0438
C11	3.402	-5.504	-0.289	0.0474	0.0895	0.0275
C12	2.202	-7.489	-1.026	-0.0411	-0.0454	-0.0145
C13	-0.518	-7.794	-0.543	0.0167	-0.0739	-0.0258
C14	-1.848	-6.311	0.870	0.0024	0.0884	0.0135
C15	-0.654	-3.694	1.332	-0.0565	0.0210	0.0892
C16	0.017	2.065	1.997	-0.0034	0.0300	-0.0896
C17	-0.187	4.785	2.108	0.0090	-0.0446	0.0304
H18	-1.699	5.922	-4.126	0.0097	-0.0185	0.0309
H19	-1.084	1.356	-4.421	0.0049	0.0119	0.0092
H20	-0.261	-2.771	-2.556	0.0127	0.0070	0.0073
H21	3.094	-2.159	2.241	0.0237	0.0274	0.0260
H22	5.465	-5.264	-0.507	-0.0126	-0.0080	0.0014
H23	3.102	-9.134	-1.851	0.0043	0.0057	-0.0008
H24	-1.334	-9.652	-1.075	0.0067	0.0142	0.0007
H25	-3.806	-6.497	1.366	-0.0021	-0.0064	0.0030
H26	-1.541	-2.531	3.171	0.0228	-0.0348	-0.0501
H27	0.676	1.008	3.535	0.0014	-0.0130	0.0205
H28	0.043	5.761	3.948	-0.0013	-0.0081	-0.0160

Bond to hydrogen, length, relaxed length, force on H away from its neighbour:
C6–H18 2.174 2.043 -0.0372
C7–H19 2.092 2.043 -0.0146
C9–H20 2.089 2.045 -0.0118
C10–H21 1.934 2.045 0.0439
C11–H22 2.088 2.046 -0.0135
C12–H23 2.049 2.043 -0.0024
C13–H24 2.098 2.044 -0.0154
C14–H25 2.028 2.043 0.0033
C15–H26 2.350 2.043 -0.0650
C16–H27 1.979 2.045 0.0233
C17–H28 2.095 2.042 -0.0180